**Proton affinities (computed, gas phase, 298.15 K, ±0.02 eV)**

**COC(=O)C1CC1C=CNC(C)=O**

{"ion_formed": "COC(=O)C1CC1C=CNC(C)=[OH+]", "atom": "O", "proton_affinity_ev": 9.611}

**O=C(O)CCCC(F)Cl**

{"ion_formed": "OC(=[OH+])CCCC(F)Cl", "atom": "O", "proton_affinity_ev": 8.490}

**COC(NO)c1ncon1**

{"ion_formed": "COC([NH2+]O)c1ncon1", "atom": "N", "proton_affinity_ev": 9.066}
{"ion_formed": "COC(NO)c1noc[nH+]1", "atom": "N", "proton_affinity_ev": 9.015}
{"ion_formed": "COC(NO)c1nco[nH+]1", "atom": "N", "proton_affinity_ev": 8.834}

**CN(C)c1ccc(C#N)nn1**

{"ion_formed": "CN(C)c1ccc(C#N)n[nH+]1", "atom": "N", "proton_affinity_ev": 9.585}
{"ion_formed": "CN(C)c1ccc(C#N)[nH+]n1", "atom": "N", "proton_affinity_ev": 9.489}
{"ion_formed": "C[NH+](C)c1ccc(C#N)nn1", "atom": "N", "proton_affinity_ev": 8.915}
{"ion_formed": "CN(C)c1ccc(C#[NH+])nn1", "atom": "N", "proton_affinity_ev": 8.700}

**Brc1nc(-c2ccccc2)co1**

{"ion_formed": "Brc1[nH+]c(-c2ccccc2)co1", "atom": "N", "proton_affinity_ev": 9.220}

**NC(=O)C[SiH2]c1ccc(F)cc1**

{"ion_formed": "NC(=[OH+])C[SiH2]c1ccc(F)cc1", "atom": "O", "proton_affinity_ev": 9.367}

**OCC=CCF**

{"ion_formed": "[OH2+]CC=CCF", "atom": "O", "proton_affinity_ev": 8.383}

**CC1CC(=O)N(C=O)C1**

{"ion_formed": "CC1CC(=[OH+])N(C=O)C1", "atom": "O", "proton_affinity_ev": 8.915}
{"ion_formed": "CC1CC(=O)N(C=[OH+])C1", "atom": "O", "proton_affinity_ev": 8.892}

**O=S(=O)(NC1Cc2nc(O)ccc2CN1)c1ccccc1**

{"ion_formed": "O=S(=O)(NC1Cc2nc(O)ccc2C[NH2+]1)c1ccccc1", "atom": "N", "proton_affinity_ev": 9.905}
{"ion_formed": "O=S(=O)(NC1Cc2[nH+]c(O)ccc2CN1)c1ccccc1", "atom": "N", "proton_affinity_ev": 9.765}
{"ion_formed": "O=S(=O)(NC1Cc2nc([OH2+])ccc2CN1)c1ccccc1", "atom": "O", "proton_affinity_ev": 7.815}

**O=C(F)C[SiH3]**

{"ion_formed": "[OH+]=C(F)C[SiH3]", "atom": "O", "proton_affinity_ev": 7.844}